# Electron affinities of radicals (computed, gas phase, 298.15 K, from a machine-learned potential, ±2 kJ/mol)

radical	anion	electron affinity (kJ/mol)
C=CCC(CCC[O])N=O	C=CCC(CCC[O-])N=O	218